Calculated enthalpies of isomers of C11H23N3O2S (isolated molecules, 298.15 K, machine-learned potential, ±0.3 kcal/mol)

| isomer | enthalpy above the lowest of these (kcal/mol) |
| --- | --- |
| CO[C@@H]1S[C@@H](C)[C@](NN)(OC)[C@H]2NCCC[C@H]12 | 0.0 |
| CO[C@@H]1S[C@H](C)[C@](NN)(OC)[C@@H]2NCCC[C@@H]12 | 1.3 |
| CO[C@@H]1S[C@@H](C)[C@@](NN)(OC)[C@@H]2NCCC[C@H]12 | 5.3 |
| CO[C@@H]1S[C@@H](C)[C@@](NN)(OC)[C@@H]2NCCC[C@@H]12 | 5.8 |